**Computed reaction enthalpies from bond strengths (gas phase, 298.15 K, bond dissociation enthalpies in kJ/mol, ±1.9 kJ/mol)**

O=C(CS)NCO + N (ammonia) -> NS + CC(=O)NCO: ΔH 56.2 kJ/mol
  broken: S-C in O=C(CS)NCO 297.8, N-H in N (ammonia) 448.6
  formed: S-N in NS 278.6, C-H in CC(=O)NCO 411.6

CCOCO + S (hydrogen sulfide) -> OCS + CCO (ethanol): ΔH 11.4 kJ/mol
  broken: C-O in CCOCO 374.0, S-H in S (hydrogen sulfide) 380.5
  formed: C-S in OCS 304.6, O-H in CCO (ethanol) 438.5

NC1CCC(CO)CC1 + OO (hydrogen peroxide) -> OCC1CCC(O)CC1 + NO (hydroxylamine): ΔH -95.3 kJ/mol
  broken: C-N in NC1CCC(CO)CC1 363.1, O-O in OO (hydrogen peroxide) 209.5
  formed: C-O in OCC1CCC(O)CC1 402.0, N-O in NO (hydroxylamine) 265.9

COC(=N)CP(C)C + [H][H] (hydrogen) -> COC(C)=N + CPC: ΔH -17.7 kJ/mol
  broken: C-P in COC(=N)CP(C)C 284.9, H-H in [H][H] (hydrogen) 435.4
  formed: C-H in COC(C)=N 402.7, P-H in CPC 335.3